**Reaction enthalpies from bond strengths, calculated (gas phase, 298.15 K, bond dissociation enthalpies in kJ/mol, ±3 kJ/mol)**

Fc1ccc(C2CCC=C2C(F)(F)F)cc1 + CCl → C + Fc1ccc(C2CC(Cl)C=C2C(F)(F)F)cc1: ΔH -22 kJ/mol
  broken: H-C in Fc1ccc(C2CCC=C2C(F)(F)F)cc1 353, C-Cl in CCl 350
  formed: H-C in C 438, C-Cl in Fc1ccc(C2CC(Cl)C=C2C(F)(F)F)cc1 287